**Calculated heats of reaction (isolated molecules, 298.15 K, ±0.04 eV)**

| reaction | type | ΔH (eV) | ΔG (eV) | log10 K |
| --- | --- | --- | --- | --- |
| CC(=O)CNC(=O)c1cccc(C=O)c1 + O → CC(O)(O)CNC(=O)c1cccc(C=O)c1 | hydration of the carbonyl group | -0.304 | 0.264 | -4.5 |
| CC(=O)CNC(=O)c1cccc(C=O)c1 + C#N → CC(=O)CNC(=O)c1cccc(C(O)C#N)c1 | addition of hydrogen cyanide to the carbonyl group | -0.377 | 0.108 | -1.8 |
| CC(=O)CNC(=O)c1cccc(C=O)c1 + ClCl → CC(=O)C(Cl)NC(=O)c1cccc(C=O)c1 + Cl | chlorination of a saturated carbon | -1.219 | -1.179 | 19.9 |
| CC(=O)CNC(=O)c1cccc(C=O)c1 + [H][H] → CC(O)CNC(=O)c1cccc(C=O)c1 | hydrogenation of the C=O bond | -0.627 | -0.190 | 3.2 |
| CC(=O)CNC(=O)c1cccc(CO)c1 + CO → COC(C)(O)CNC(=O)c1cccc(CO)c1 | addition of methanol to the carbonyl group | -0.458 | 0.189 | -3.2 |
| CC(=O)CNC(=O)c1cccc(CO)c1 + C → CC + O=CCNC(=O)c1cccc(CO)c1 | exchange of groups with methane | 0.471 | 0.454 | -7.7 |
| CC(=O)CNC(=O)c1cccc(CO)c1 + C#N → CC(O)(C#N)CNC(=O)c1cccc(CO)c1 | addition of hydrogen cyanide to the carbonyl group | -0.526 | 0.040 | -0.7 |
| CC(=O)CNC(=O)c1cccc(CO)c1 + O[N+](=O)[O-] → CC(=O)CNC(=O)c1cccc(CO)c1[N+](=O)[O-] + O | nitration of the aromatic ring with nitric acid | -1.103 | -0.997 | 16.9 |